# Calculated conformers (isolated molecules, atoms numbered as in the SMILES, hydrogens last, ±0.4 kJ/mol)

## C[C@@]1(C#N)C[C@@H](CCO)C[C@@H]1OC(F)(F)F

conformer: shape | energy above the lowest (kJ/mol)
1: C5-C6-C7-C8 -68°; C6-C7-C8-O9 67°; C7-C8-O9-H27 179°; C10-C11-O12-C13 93°; C11-O12-C13-F14 65° | 0.00
2: C5-C6-C7-C8 -172°; C6-C7-C8-O9 63°; C7-C8-O9-H27 -177°; C10-C11-O12-C13 96°; C11-O12-C13-F14 -56° | 0.32
3: C5-C6-C7-C8 -171°; C6-C7-C8-O9 -177°; C7-C8-O9-H27 -177°; C10-C11-O12-C13 91°; C11-O12-C13-F14 -56° | 1.88
4: C5-C6-C7-C8 -62°; C6-C7-C8-O9 -178°; C7-C8-O9-H27 -179°; C10-C11-O12-C13 99°; C11-O12-C13-F14 -176° | 2.51
5: C5-C6-C7-C8 -172°; C6-C7-C8-O9 -176°; C7-C8-O9-H27 -64°; C10-C11-O12-C13 93°; C11-O12-C13-F14 64° | 3.15

## C[C@@]1(C#N)C[C@H](CCO)C[C@@H]1OC(F)(F)F

1: C5-C6-C7-C8 -179°; C6-C7-C8-O9 -58°; C7-C8-O9-H27 -179°; C10-C11-O12-C13 109°; C11-O12-C13-F14 -177° | 0.00
2: C5-C6-C7-C8 -54°; C6-C7-C8-O9 -72°; C7-C8-O9-H27 126°; C10-C11-O12-C13 110°; C11-O12-C13-F14 64°; hydrogen bond O9-H···N4 2.26 Å | 2.27
3: C5-C6-C7-C8 80°; C6-C7-C8-O9 -60°; C7-C8-O9-H27 -176°; C10-C11-O12-C13 103°; C11-O12-C13-F14 64° | 3.56
4: C5-C6-C7-C8 69°; C6-C7-C8-O9 -71°; C7-C8-O9-H27 -69°; C10-C11-O12-C13 100°; C11-O12-C13-F14 -56° | 4.81